# Bonds broken and formed (computed, gas phase, 298.15 K, bond dissociation enthalpies in kJ/mol, ±2 kJ/mol)

c1ccc(CC2CCOC2)cc1 + chlorine, ClCl → ClC1COCC1Cc1ccccc1 + hydrogen chloride, Cl; broken C-H in c1ccc(CC2CCOC2)cc1 410, Cl-Cl in chlorine, ClCl 242; formed C-Cl in ClC1COCC1Cc1ccccc1 350, H-Cl in hydrogen chloride, Cl 431; ΔH 652 - 781 = -129 kJ/mol

C#COC(=O)CC(=O)O + hydrogen fluoride, F → O=C(O)CF + C#COC=O; broken C-C in C#COC(=O)CC(=O)O 367, F-H in hydrogen fluoride, F 570; formed C-F in O=C(O)CF 435, C-H in C#COC=O 419; ΔH 937 - 854 = 83 kJ/mol